# Bonds broken and formed, computed (isolated molecules, 298.15 K, bond dissociation enthalpies in kJ/mol, ±1.8 kJ/mol)

CN=CCOC + hydrogen, [H][H] → dimethyl ether, COC + C=NC
Broken: C-C in CN=CCOC 355.9, H-H in hydrogen, [H][H] 435.4
Formed: C-H in dimethyl ether, COC 402.0, C-H in C=NC 405.5
ΔH = 791.3 - 807.5 = -16.2 kJ/mol